Distorted molecules, computed positions (Å), displacements from the relaxed shape (Å), forces (eV/Å, ±0.009) and work on the way back, half of force times distance (eV). Atoms in the order of the SMILES, hydrogens last

## CP(C)C(=N)CN

| atom | x (Å) | y (Å) | z (Å) | dx (Å) | dy (Å) | dz (Å) | Fx (eV/Å) | Fy (eV/Å) | Fz (eV/Å) | work (eV) |
| --- | --- | --- | --- | --- | --- | --- | --- | --- | --- | --- |
| C1 | 1.36 | 1.95 | 1.11 | -0.10 | 0.16 | 0.03 | 15.10 | -7.46 | 0.83 | 1.34 |
| P2 | 1.35 | 0.42 | -0.14 | -0.05 | 0.05 | -0.07 | 1.33 | -0.41 | 2.56 | 0.13 |
| C3 | 0.60 | 1.19 | -1.56 | -0.08 | -0.02 | -0.01 | 0.47 | -0.94 | -0.26 | 0.01 |
| C4 | -0.04 | -0.47 | 0.68 | 0.08 | 0.00 | 0.14 | -1.85 | -1.03 | -2.90 | 0.28 |
| N5 | -0.65 | -0.07 | 1.69 | 0.02 | 0.03 | 0.06 | -0.12 | 0.71 | 1.41 | -0.05 |
| C6 | -0.63 | -1.69 | -0.20 | -0.06 | -0.02 | 0.07 | 1.08 | 2.59 | -1.46 | 0.11 |
| N7 | -1.83 | -2.26 | 0.34 | 0.03 | -0.10 | 0.15 | 0.57 | 1.66 | 0.42 | 0.04 |
| H8 | 0.50 | 2.16 | 1.08 | 0.00 | -0.13 | -0.07 | -11.69 | 4.32 | -0.03 | 0.28 |
| H9 | 2.31 | 2.45 | 0.69 | 0.08 | -0.03 | -0.05 | -2.30 | 0.07 | 1.08 | 0.12 |
| H10 | 1.68 | 1.30 | 2.16 | -0.05 | -0.13 | 0.08 | -1.08 | 2.29 | -2.89 | 0.24 |
| H11 | 0.54 | 0.51 | -2.43 | 0.09 | 0.03 | -0.10 | -0.98 | 0.29 | 0.55 | 0.07 |
| H12 | 1.42 | 1.78 | -1.84 | -0.01 | -0.11 | 0.11 | 0.84 | 1.37 | -0.48 | 0.11 |
| H13 | -0.19 | 1.79 | -1.18 | 0.02 | 0.01 | 0.12 | -1.19 | 0.37 | -0.76 | 0.06 |
| H14 | -1.46 | -0.66 | 1.88 | -0.01 | 0.08 | 0.06 | 0.09 | -0.21 | 0.00 | 0.01 |
| H15 | 0.15 | -2.35 | -0.13 | -0.02 | 0.10 | 0.01 | 1.73 | -2.00 | -0.04 | 0.12 |
| H16 | -0.62 | -1.36 | -1.37 | -0.06 | 0.04 | -0.04 | -0.42 | -0.60 | 2.60 | 0.05 |
| H17 | -2.53 | -1.81 | -0.18 | 0.09 | -0.19 | 0.03 | -1.91 | 1.11 | -0.33 | 0.20 |
| H18 | -1.98 | -3.17 | 0.05 | 0.02 | -0.05 | 0.13 | 0.36 | -2.13 | -0.30 | -0.04 |

Sum of the work: 3.06 eV. Energy above the relaxed shape: 3.16 eV

## OC[C@H]1C=C(C2CC2)C1

| atom | x (Å) | y (Å) | z (Å) | dx (Å) | dy (Å) | dz (Å) | Fx (eV/Å) | Fy (eV/Å) | Fz (eV/Å) | work (eV) |
| --- | --- | --- | --- | --- | --- | --- | --- | --- | --- | --- |
| O1 | -0.42 | 2.96 | 0.53 | 0.00 | 0.00 | 0.00 | 0.02 | 0.00 | 0.00 | 0.00 |
| C2 | -1.68 | 2.32 | 0.47 | 0.00 | 0.00 | 0.00 | -0.02 | -0.02 | -0.01 | 0.00 |
| C3 | -1.57 | 0.81 | 0.36 | 0.00 | 0.00 | 0.00 | 0.01 | 0.03 | 0.00 | 0.00 |
| C4 | -0.64 | 0.30 | -0.73 | 0.00 | 0.00 | 0.00 | 0.03 | -0.01 | 0.01 | 0.00 |
| C5 | 0.21 | -0.28 | 0.13 | 0.00 | 0.00 | 0.00 | -0.06 | -0.24 | 0.04 | 0.00 |
| C6 | 1.43 | -1.10 | 0.00 | 0.00 | 0.00 | 0.00 | 0.38 | -0.77 | -0.10 | 0.00 |
| C7 | 1.90 | -1.51 | -1.36 | 0.00 | 0.00 | 0.00 | 0.12 | -0.65 | 0.78 | 0.00 |
| C8 | 1.35 | -2.59 | -0.42 | 0.05 | -0.06 | 0.03 | -4.05 | 4.10 | -2.70 | 0.26 |
| C9 | -0.58 | 0.12 | 1.36 | 0.00 | 0.00 | 0.00 | 0.01 | 0.01 | 0.01 | 0.00 |
| H10 | 0.15 | 2.54 | -0.12 | 0.00 | 0.00 | 0.00 | -0.01 | 0.01 | 0.01 | 0.00 |
| H11 | -2.21 | 2.59 | 1.38 | 0.00 | 0.00 | 0.00 | 0.00 | 0.00 | 0.01 | 0.00 |
| H12 | -2.26 | 2.70 | -0.38 | 0.00 | 0.00 | 0.00 | 0.00 | 0.00 | 0.00 | 0.00 |
| H13 | -2.57 | 0.37 | 0.35 | 0.00 | 0.00 | 0.00 | 0.01 | 0.00 | -0.01 | 0.00 |
| H14 | -0.67 | 0.37 | -1.81 | 0.00 | 0.00 | 0.00 | -0.01 | -0.01 | -0.02 | 0.00 |
| H15 | 2.18 | -0.91 | 0.75 | 0.00 | 0.00 | 0.00 | 0.05 | 0.14 | -0.03 | 0.00 |
| H16 | 1.31 | -1.18 | -2.20 | 0.00 | 0.00 | 0.00 | -0.08 | -0.21 | 0.02 | 0.00 |
| H17 | 2.97 | -1.54 | -1.53 | 0.00 | 0.00 | 0.00 | 0.04 | 0.15 | -0.03 | 0.00 |
| H18 | 1.95 | -3.26 | 0.00 | 0.00 | 0.00 | 0.00 | 2.34 | -2.48 | 1.58 | 0.00 |
| H19 | 0.30 | -2.88 | -0.68 | 0.00 | 0.00 | 0.00 | 1.23 | -0.05 | 0.44 | 0.00 |
| H20 | -1.01 | -0.70 | 1.92 | 0.00 | 0.00 | 0.00 | 0.00 | 0.00 | 0.00 | 0.00 |
| H21 | -0.08 | 0.81 | 2.03 | 0.00 | 0.00 | 0.00 | -0.01 | 0.00 | 0.00 | 0.00 |

Sum of the work: 0.26 eV. Energy above the relaxed shape: 0.26 eV

## COc1ccc(N(Br)C(=O)O)cc1

| atom | x (Å) | y (Å) | z (Å) | dx (Å) | dy (Å) | dz (Å) | Fx (eV/Å) | Fy (eV/Å) | Fz (eV/Å) | work (eV) |
| --- | --- | --- | --- | --- | --- | --- | --- | --- | --- | --- |
| C1 | -1.90 | 3.40 | -0.24 | 0.08 | 0.19 | 0.07 | -2.85 | -3.55 | -1.62 | 0.51 |
| O2 | -1.32 | 2.63 | 0.77 | 0.04 | 0.12 | 0.02 | 1.46 | -0.77 | 0.10 | 0.02 |
| C3 | -0.64 | 1.40 | 0.41 | -0.02 | -0.02 | -0.01 | -6.13 | 7.31 | -3.12 | 0.00 |
| C4 | -0.06 | 0.93 | 1.41 | -0.04 | 0.18 | -0.08 | 5.61 | -7.49 | 7.47 | 1.09 |
| C5 | 0.83 | -0.57 | 1.11 | 0.08 | -0.20 | -0.14 | -1.90 | 10.09 | 19.28 | 2.43 |
| C6 | 0.74 | -0.98 | 0.03 | -0.19 | -0.14 | 0.08 | 1.56 | -0.68 | -16.33 | 0.75 |
| N7 | 1.70 | -1.91 | -0.44 | -0.01 | 0.09 | -0.14 | -0.39 | -4.75 | 0.57 | 0.25 |
| Br8 | 3.53 | -1.83 | -0.28 | -0.02 | -0.06 | 0.11 | 0.55 | 1.05 | 0.10 | 0.03 |
| C9 | 1.31 | -3.22 | 0.03 | 0.03 | 0.06 | 0.12 | 7.08 | -5.54 | -4.87 | 0.35 |
| O10 | 2.03 | -4.43 | -0.15 | 0.06 | -0.16 | -0.04 | -3.50 | 6.98 | 1.86 | 0.70 |
| O11 | 0.07 | -3.22 | 0.08 | 0.12 | 0.08 | -0.03 | -5.93 | -2.69 | 1.45 | 0.49 |
| C12 | 0.28 | 0.05 | -0.98 | -0.06 | 0.22 | 0.13 | -0.72 | -4.81 | -6.61 | 0.94 |
| C13 | -0.71 | 0.99 | -0.95 | -0.27 | 0.03 | -0.06 | 7.20 | -7.15 | 15.62 | 1.55 |
| H14 | -2.69 | 2.61 | -0.75 | -0.01 | 0.03 | 0.10 | 1.44 | 1.96 | 0.46 | -0.05 |
| H15 | -1.31 | 3.80 | -1.07 | -0.07 | 0.20 | -0.06 | 0.21 | 0.08 | 0.81 | 0.02 |
| H16 | -2.56 | 4.05 | 0.29 | -0.05 | 0.01 | 0.14 | 0.03 | 1.05 | -0.07 | 0.00 |
| H17 | -0.10 | 1.16 | 2.59 | 0.08 | 0.03 | 0.10 | -0.06 | 0.02 | -3.47 | 0.18 |
| H18 | 1.34 | -0.90 | 2.06 | 0.12 | 0.00 | -0.02 | -0.49 | 0.01 | -1.58 | 0.01 |
| H19 | -0.31 | -4.17 | 0.16 | -0.04 | 0.06 | -0.05 | 1.25 | 1.96 | -0.17 | -0.04 |
| H20 | 0.48 | -0.28 | -2.25 | -0.01 | 0.26 | -0.14 | -0.11 | 0.53 | 3.97 | 0.21 |
| H21 | -0.89 | 1.26 | -1.74 | 0.00 | -0.21 | -0.02 | -4.29 | 6.37 | -13.83 | 0.53 |

Sum of the work: 9.97 eV. Energy above the relaxed shape: 10.55 eV

## C#C/C=C\C=C\B(O)O

| atom | x (Å) | y (Å) | z (Å) | dx (Å) | dy (Å) | dz (Å) | Fx (eV/Å) | Fy (eV/Å) | Fz (eV/Å) | work (eV) |
| --- | --- | --- | --- | --- | --- | --- | --- | --- | --- | --- |
| C1 | 2.99 | -2.15 | 0.77 | 0.13 | 0.01 | -0.02 | -16.12 | -1.18 | 2.17 | 1.08 |
| C2 | 1.67 | -2.25 | 0.94 | 0.00 | 0.00 | 0.00 | 8.44 | 0.59 | -1.12 | 0.00 |
| C3 | 0.26 | -2.37 | 1.15 | 0.00 | 0.00 | 0.00 | 0.30 | -0.05 | -0.01 | 0.00 |
| C4 | -0.64 | -1.44 | 0.78 | 0.00 | 0.00 | 0.00 | -0.07 | 0.12 | -0.06 | 0.00 |
| C5 | -0.31 | -0.19 | 0.12 | 0.00 | 0.00 | 0.00 | -0.01 | 0.00 | 0.00 | 0.00 |
| C6 | -1.23 | 0.73 | -0.23 | 0.00 | 0.00 | 0.00 | -0.02 | -0.03 | 0.02 | 0.00 |
| B7 | -0.86 | 2.06 | -0.94 | 0.00 | 0.00 | 0.00 | 0.02 | 0.03 | -0.02 | 0.00 |
| O8 | 0.46 | 2.30 | -1.23 | 0.00 | 0.00 | 0.00 | 0.00 | 0.02 | -0.01 | 0.00 |
| O9 | -1.87 | 2.93 | -1.23 | 0.00 | 0.00 | 0.00 | 0.00 | 0.03 | -0.02 | 0.00 |
| H10 | 3.91 | -2.08 | 0.64 | 0.00 | 0.00 | 0.00 | 7.43 | 0.57 | -1.01 | 0.00 |
| H11 | -0.07 | -3.28 | 1.63 | 0.00 | 0.00 | 0.00 | 0.02 | -0.03 | 0.01 | 0.00 |
| H12 | -1.68 | -1.63 | 0.98 | 0.00 | 0.00 | 0.00 | 0.02 | 0.00 | 0.00 | 0.00 |
| H13 | 0.74 | 0.00 | -0.08 | 0.00 | 0.00 | 0.00 | 0.01 | -0.01 | 0.00 | 0.00 |
| H14 | -2.27 | 0.52 | -0.02 | 0.00 | 0.00 | 0.00 | 0.00 | 0.00 | 0.00 | 0.00 |
| H15 | 0.64 | 3.14 | -1.65 | 0.00 | 0.00 | 0.00 | 0.00 | -0.03 | 0.01 | 0.00 |
| H16 | -1.61 | 3.74 | -1.66 | 0.00 | 0.00 | 0.00 | -0.01 | -0.03 | 0.02 | 0.00 |

Sum of the work: 1.08 eV. Energy above the relaxed shape: 1.06 eV

## O=C(CCC(=O)C1CCC1)C(F)F

| atom | x (Å) | y (Å) | z (Å) | dx (Å) | dy (Å) | dz (Å) | Fx (eV/Å) | Fy (eV/Å) | Fz (eV/Å) | work (eV) |
| --- | --- | --- | --- | --- | --- | --- | --- | --- | --- | --- |
| O1 | -1.46 | -1.45 | 0.53 | 0.13 | -0.04 | 0.01 | -3.52 | 1.64 | -1.93 | 0.27 |
| C2 | -2.25 | -0.98 | -0.35 | -0.05 | 0.03 | 0.09 | 6.48 | -2.49 | -1.65 | 0.27 |
| C3 | -1.55 | -0.40 | -1.71 | 0.01 | 0.00 | -0.05 | 1.00 | 5.76 | 12.54 | 0.31 |
| C4 | 0.00 | -0.34 | -1.29 | 0.06 | -0.09 | 0.19 | -2.51 | 5.47 | -6.24 | 0.91 |
| C5 | 0.40 | 0.93 | -0.57 | 0.11 | 0.16 | -0.15 | -3.96 | 0.30 | 6.69 | 0.70 |
| O6 | -0.57 | 1.67 | 0.01 | -0.04 | 0.10 | 0.03 | 4.37 | -2.65 | -3.58 | 0.27 |
| C7 | 1.77 | 0.80 | 0.23 | 0.09 | 0.10 | 0.10 | -6.63 | -5.87 | -5.39 | 0.86 |
| C8 | 1.88 | -0.45 | 1.18 | -0.04 | -0.02 | 0.01 | 1.12 | -1.06 | 1.18 | 0.01 |
| C9 | 2.92 | 0.66 | 2.03 | 0.13 | 0.09 | 0.06 | -5.67 | -2.14 | -1.76 | 0.52 |
| C10 | 2.11 | 1.64 | 1.16 | -0.01 | -0.09 | -0.03 | 2.14 | 8.22 | 9.72 | 0.53 |
| C11 | -3.66 | -1.24 | -0.45 | 0.06 | -0.10 | 0.01 | -4.40 | 0.22 | -1.19 | 0.15 |
| F12 | -4.18 | -2.00 | -1.56 | -0.11 | -0.05 | -0.07 | 2.20 | -0.26 | 2.21 | 0.19 |
| F13 | -4.26 | -0.08 | -0.78 | 0.03 | -0.15 | -0.10 | 0.10 | 1.77 | 0.37 | 0.15 |
| H14 | -1.59 | -0.95 | -2.42 | 0.21 | 0.09 | 0.09 | -1.24 | -6.87 | -8.35 | 0.82 |
| H15 | -2.11 | 0.53 | -1.83 | -0.08 | -0.03 | 0.01 | 0.93 | 0.26 | -0.44 | 0.04 |
| H16 | 0.26 | 0.00 | -2.44 | -0.14 | -0.08 | -0.02 | 0.42 | -0.75 | 2.11 | 0.02 |
| H17 | 0.50 | -1.23 | -1.20 | 0.09 | -0.03 | 0.02 | 1.01 | -1.86 | 0.94 | -0.08 |
| H18 | 2.46 | 0.77 | -0.49 | 0.06 | 0.15 | 0.20 | 3.15 | -0.85 | -2.82 | 0.25 |
| H19 | 2.40 | -1.38 | 0.72 | 0.02 | -0.03 | -0.10 | -1.11 | 1.42 | 0.86 | 0.08 |
| H20 | 0.99 | -0.76 | 1.94 | -0.01 | -0.10 | 0.24 | 1.87 | 0.97 | -2.32 | 0.34 |
| H21 | 2.59 | 0.57 | 3.02 | -0.10 | 0.00 | -0.03 | 0.40 | 0.25 | 1.66 | 0.04 |
| H22 | 3.88 | 0.55 | 1.78 | 0.03 | 0.08 | 0.08 | 3.40 | -0.42 | -0.57 | -0.01 |
| H23 | 1.29 | 2.07 | 1.86 | 0.05 | -0.04 | 0.15 | 0.86 | -0.79 | -1.47 | 0.07 |
| H24 | 2.77 | 2.47 | 0.99 | 0.03 | -0.09 | 0.13 | -0.08 | 1.00 | -0.89 | 0.10 |
| H25 | -4.09 | -1.48 | 0.50 | 0.01 | 0.07 | 0.02 | -0.32 | -1.27 | 0.30 | 0.04 |

Sum of the work: 6.85 eV. Energy above the relaxed shape: 6.66 eV

## CC#CCC(=O)OC[SiH3]

| atom | x (Å) | y (Å) | z (Å) | dx (Å) | dy (Å) | dz (Å) | Fx (eV/Å) | Fy (eV/Å) | Fz (eV/Å) | work (eV) |
| --- | --- | --- | --- | --- | --- | --- | --- | --- | --- | --- |
| C1 | 1.07 | -4.54 | 0.48 | 0.00 | 0.00 | 0.00 | -2.56 | -2.06 | 0.53 | 0.00 |
| C2 | 0.53 | -3.25 | 0.05 | 0.00 | 0.00 | 0.00 | -0.05 | -0.26 | 0.08 | 0.00 |
| C3 | 0.10 | -2.18 | -0.29 | 0.00 | 0.00 | 0.00 | -0.02 | 0.03 | -0.01 | 0.00 |
| C4 | -0.42 | -0.89 | -0.71 | 0.00 | 0.00 | 0.00 | 0.03 | 0.01 | 0.00 | 0.00 |
| C5 | 0.07 | 0.26 | 0.15 | 0.00 | 0.00 | 0.00 | -0.01 | -0.01 | -0.02 | 0.00 |
| O6 | 0.81 | 0.19 | 1.09 | 0.00 | 0.00 | 0.00 | 0.01 | 0.00 | 0.01 | 0.00 |
| O7 | -0.46 | 1.41 | -0.31 | 0.00 | 0.00 | 0.00 | 0.00 | 0.00 | 0.00 | 0.00 |
| C8 | -0.07 | 2.59 | 0.42 | 0.00 | 0.00 | 0.00 | 0.00 | -0.01 | 0.02 | 0.00 |
| Si9 | -0.91 | 4.07 | -0.38 | 0.00 | 0.00 | 0.00 | -0.02 | 0.00 | 0.00 | 0.00 |
| H10 | 1.64 | -4.43 | 1.40 | 0.00 | 0.00 | 0.00 | -0.16 | -0.12 | 0.06 | 0.00 |
| H11 | 1.72 | -4.96 | -0.28 | 0.00 | 0.00 | 0.00 | -0.15 | -0.14 | 0.02 | 0.00 |
| H12 | 0.10 | -5.39 | 0.71 | -0.16 | -0.14 | 0.04 | 2.93 | 2.55 | -0.67 | 0.43 |
| H13 | -0.15 | -0.67 | -1.74 | 0.00 | 0.00 | 0.00 | 0.00 | 0.00 | 0.00 | 0.00 |
| H14 | -1.51 | -0.88 | -0.68 | 0.00 | 0.00 | 0.00 | 0.00 | 0.00 | 0.00 | 0.00 |
| H15 | -0.36 | 2.48 | 1.47 | 0.00 | 0.00 | 0.00 | 0.00 | 0.01 | -0.01 | 0.00 |
| H16 | 1.02 | 2.68 | 0.40 | 0.00 | 0.00 | 0.00 | 0.01 | 0.00 | 0.00 | 0.00 |
| H17 | -0.48 | 4.19 | -1.79 | 0.00 | 0.00 | 0.00 | 0.00 | 0.00 | 0.00 | 0.00 |
| H18 | -0.51 | 5.28 | 0.37 | 0.00 | 0.00 | 0.00 | 0.00 | 0.00 | 0.00 | 0.00 |
| H19 | -2.37 | 3.91 | -0.33 | 0.00 | 0.00 | 0.00 | 0.01 | 0.00 | 0.00 | 0.00 |

Sum of the work: 0.43 eV. Energy above the relaxed shape: 0.53 eV